Computed effects of one substituent (isolated molecules, 298.15 K, machine-learned potential, ±0.5 kcal/mol):

**Bond dissociation enthalpy**

substituent,molecule,product,bond dissociation enthalpy (kcal/mol)
4-nitrophenyl,O=C(O)CSSCc1ccc([N+](=O)[O-])cc1,O=C(O)CSS[CH]c1ccc([N+](=O)[O-])cc1 + [H],85.7
methylsulfinyl,CS(=O)CSSCC(=O)O,CS(=O)[CH]SSCC(=O)O + [H],91.9
methylsulfonyl,CS(=O)(=O)CSSCC(=O)O,CS(=O)(=O)[CH]SSCC(=O)O + [H],94.8
methyl,CCSSCC(=O)O,C[CH]SSCC(=O)O + [H],95.1
H,CSSCC(=O)O,[CH2]SSCC(=O)O + [H],96.1
isopropyl,CC(C)CSSCC(=O)O,CC(C)[CH]SSCC(=O)O + [H],96.5

**Deprotonation enthalpy**

substituent,molecule,product,deprotonation enthalpy (kcal/mol)
methylsulfonyl,CSCC(=O)N(C)CS(C)(=O)=O,CS[CH-]C(=O)N(C)CS(C)(=O)=O,350.7
carbamoyl,CSCC(=O)N(C)CC(N)=O,CS[CH-]C(=O)N(C)CC(N)=O,353.1
cyano,CSCC(=O)N(C)CC#N,CS[CH-]C(=O)N(C)CC#N,354.0
acetamido,CSCC(=O)N(C)CNC(C)=O,CS[CH-]C(=O)N(C)CNC(C)=O,355.5
acetoxy,CSCC(=O)N(C)COC(C)=O,CS[CH-]C(=O)N(C)COC(C)=O,357.1
methoxy,COCN(C)C(=O)CSC,COCN(C)C(=O)[CH-]SC,359.8
ethynyl,C#CCN(C)C(=O)CSC,C#CCN(C)C(=O)[CH-]SC,362.3
vinyl,C=CCN(C)C(=O)CSC,C=CCN(C)C(=O)[CH-]SC,363.4